## Computed torsional energies (gas phase, the rest relaxed at each angle, atoms numbered as in the SMILES, hydrogens last, machine-learned potential, ±0.4 kJ/mol)

### O=Cc1ccnc(-c2ccncc2)n1

N6-C7-C8-C9 angle (degrees): relative energy (kJ/mol)
- 0: 0
- 60: 16
- 120: 16
- 180: 0
- 240: 16
- 300: 16

### Clc1ccc([C@@H]2C=CCCC2)cc1

C4-C5-C6-C7 angle (degrees): relative energy (kJ/mol)
- 0: 8
- 60: 1
- 120: 8
- 180: 8
- 240: 1
- 300: 8

### C1=C[C@@H](Oc2ccccc2)C1

C3-O4-C5-C6 angle (degrees): relative energy (kJ/mol)
- 0: 0
- 60: 11
- 120: 11
- 180: 0
- 240: 11
- 300: 11

### O=C[C@@H]1COC1=O

O1-C2-C3-C4 angle (degrees): relative energy (kJ/mol)
- 0: 1
- 60: 12
- 120: 16
- 180: 11
- 240: 7
- 300: 8

### C[Si](C)(C)[C@@H]1C=CC1

C1-Si2-C5-C6 angle (degrees): relative energy (kJ/mol)
- 0: 9
- 60: 1
- 120: 10
- 180: 1
- 240: 9
- 300: 1

### C=C(C)/C=C/P

C1-C2-C4-C5 angle (degrees): relative energy (kJ/mol)
- 0: 16
- 60: 16
- 120: 22
- 180: 0
- 240: 22
- 300: 16